Calculated positions (Å), relaxed positions (Å), forces (kJ/mol/Å, ±0.9) and work on the way back, half of force times distance (kJ/mol), a distorted molecule. Atoms in the order of the SMILES, hydrogens last

CP(C)c1nccc(C(C)(C)C)n1

atom  x (Å)   y (Å)   z (Å)   x0 (Å)  y0 (Å)  z0 (Å)  Fx (kJ/mol/Å)  Fy (kJ/mol/Å)  Fz (kJ/mol/Å)  work (kJ/mol)
C1    2.656   1.738   0.654   2.715   1.750   0.616   102.0          138.7          -243.6         8.5
P2    2.604   1.274   -1.213  2.624   1.285   -1.156  66.7           3.4            222.1          7.0
C3    2.481   2.927   -1.892  2.403   2.930   -1.933  -663.1         -69.7          -129.4         28.4
C4    0.882   0.743   -1.240  0.893   0.686   -1.218  112.0          -224.0         376.7          11.1
N5    0.214   1.005   -2.276  0.191   0.959   -2.328  -349.4         22.9           -373.5         13.2
C6    -1.029  0.430   -2.363  -1.037  0.445   -2.372  155.8          46.9           172.6          -1.0
C7    -1.493  -0.325  -1.265  -1.569  -0.329  -1.352  -615.1         130.3          -795.4         57.7
C8    -0.746  -0.594  -0.285  -0.760  -0.570  -0.245  304.3          -75.6          629.6          9.6
C9    -1.227  -1.347  0.956   -1.182  -1.407  0.948   294.3          -241.6         -128.0         14.4
C10   -2.554  -1.939  0.822   -2.609  -1.926  0.810   -260.6         82.2           -164.1         8.7
C11   -0.204  -2.568  1.039   -0.219  -2.593  1.064   -292.5         -56.1          184.0          5.2
C12   -1.096  -0.524  2.182   -1.076  -0.543  2.209   -137.8         -28.0          174.1          1.2
N13   0.465   -0.084  -0.206  0.476   -0.055  -0.189  204.2          125.1          -58.7          2.4
H14   3.598   2.263   0.832   3.658   2.268   0.790   2.1            3.6            -16.8          0.4
H15   1.863   2.448   0.845   1.889   2.396   0.912   -37.8          -27.4          33.6           1.3
H16   2.706   0.871   1.216   2.697   0.848   1.222   -51.0          -150.2         119.9          2.3
H17   2.193   2.774   -2.979  2.144   2.796   -2.980  30.4           27.9           108.0          -0.5
H18   1.578   3.587   -1.446  1.620   3.511   -1.447  210.6          -136.4         -74.0          9.6
H19   3.345   3.391   -1.878  3.346   3.472   -1.873  405.4          233.2          30.5           9.7
H20   -1.600  0.663   -3.240  -1.616  0.660   -3.262  -24.5          -8.1           -14.9          0.4
H21   -2.541  -0.697  -1.378  -2.568  -0.726  -1.430  100.6          21.9           32.8           -2.5
H22   -2.792  -2.520  1.685   -2.865  -2.514  1.691   -26.3          -23.2          63.7           1.1
H23   -2.698  -2.623  -0.068  -2.720  -2.570  -0.063  28.9           86.5           79.9           2.2
H24   -3.285  -1.058  0.733   -3.328  -1.110  0.734   41.5           -140.8         12.9           2.8
H25   0.739   -2.200  1.185   0.805   -2.243  1.171   239.2          75.7           15.2           6.2
H26   -0.473  -3.194  1.947   -0.480  -3.195  1.936   23.4           71.2           -79.6          0.3
H27   -0.252  -3.253  0.218   -0.276  -3.229  0.180   -5.9           -4.0           -74.2          1.4
H28   -0.101  -0.191  2.318   -0.063  -0.163  2.325   86.3           51.5           7.7            2.4
H29   -1.797  0.315   2.141   -1.760  0.305   2.157   22.3           13.1           3.4            0.4
H30   -1.387  -1.116  3.111   -1.332  -1.138  3.086   33.9           51.1           -114.5         1.8

Sum of the work: 205.7 kJ/mol. Energy above the relaxed shape: 198.5 kJ/mol